Reaction enthalpies from bond strengths, calculated (isolated molecules, 298.15 K, bond dissociation enthalpies in kJ/mol, from a machine-learned potential, ±1.9 kJ/mol)

C#Cc1cc(Cl)on1 + [H][H] -> Clc1ccno1 + C#C: ΔH -19 kJ/mol
  broken: C-C in C#Cc1cc(Cl)on1 591, H-H in [H][H] 435
  formed: C-H in Clc1ccno1 488, C-H in C#C 557